Tautomeric equilibria (computed, isolated molecules, 298.15 K, machine-learned potential, ±0.4 kcal/mol)

| tautomer A | tautomer B | ΔH (A to B) (kcal/mol) | ΔG (A to B) (kcal/mol) | B at equilibrium (%) |
| --- | --- | --- | --- | --- |
| N=C(O)C(O)(O)CCO | NC(=O)C(O)(O)CCO | -11.3 | -11.5 | >99 |
| CC=C1N=CC(C#N)=N1 | C=Cc1nc(C#N)c[nH]1 | -13.0 | -13.0 | >99 |
| C=Cc1ncc(C#N)[nH]1 | C=Cc1nc(C#N)c[nH]1 | -0.6 | -0.7 | 76 |
| ON=CCC(F)(F)F | O=NCCC(F)(F)F | 14.7 | 14.6 | <1 |
| CC(O)=Nc1coc(C(=O)O)n1 | CC(=O)Nc1coc(C(=O)O)n1 | -7.5 | -8.2 | >99 |
| C=C(O)Nc1coc(C(=O)O)n1 | CC(=O)Nc1coc(C(=O)O)n1 | -26.1 | -26.3 | >99 |